**Isomers (calculated, gas phase, 298.15 K, from a machine-learned potential, ±0.9 kJ/mol)**

C8H12O2Si:

| isomer | enthalpy above the lowest of these (kJ/mol) |
| --- | --- |
| COC(=O)/C=C/C=C/C=C/[SiH3] | 0.0 |
| COC(=O)/C=C/C=C/C=C\[SiH3] | 6.7 |
| COC(=O)/C=C/C=C\C=C\[SiH3] | 6.8 |
| COC(=O)/C=C/C=C\C=C/[SiH3] | 14.0 |

C8H15NO2Si:

| isomer | enthalpy above the lowest of these (kJ/mol) |
| --- | --- |
| CC(C)(C)[C@H]1C(=O)NC(=O)[C@@H]1[SiH3] | 0.0 |
| CC(C)(C)[C@H]1C(=O)NC(=O)[C@H]1[SiH3] | 20.0 |

C14H17N7O2S:

| isomer | enthalpy above the lowest of these (kJ/mol) |
| --- | --- |
| CCO[C@]1(NN)Cc2nnsc2[C@@]1(C)C#Cc1ncnc(O)c1N | 0.0 |
| CCO[C@]1(NN)Cc2nnsc2[C@]1(C)C#Cc1ncnc(O)c1N | 3.3 |

C7H11N3O2:

| isomer | enthalpy above the lowest of these (kJ/mol) |
| --- | --- |
| CC(=O)N[C@](N)(C#N)C[C@H]1CO1 | 0.0 |
| CC(=O)N[C@](N)(C#N)C[C@@H]1CO1 | 7.3 |